**Conformers (calculated, gas phase, atoms numbered as in the SMILES, hydrogens last, ±0.1 kcal/mol)**

**C=C[C@@H](N)C[C@@H](C=C)c1ccco1**

conformer	shape	ΔE (kcal/mol)
1	C1-C2-C3-N4 -1°; C2-C3-N4-H18 -62°; C2-C3-C5-C6 168°; C3-C5-C6-C7 172°; C5-C6-C7-C8 126°	0.00
2	C1-C2-C3-N4 118°; C2-C3-N4-H18 59°; C2-C3-C5-C6 174°; C3-C5-C6-C7 177°; C5-C6-C7-C8 -114°	0.08
3	C1-C2-C3-N4 118°; C2-C3-N4-H18 -57°; C2-C3-C5-C6 174°; C3-C5-C6-C7 175°; C5-C6-C7-C8 3°	0.55
4	C1-C2-C3-N4 -1°; C2-C3-N4-H18 54°; C2-C3-C5-C6 167°; C3-C5-C6-C7 165°; C5-C6-C7-C8 117°	0.71
5	C1-C2-C3-N4 119°; C2-C3-N4-H18 56°; C2-C3-C5-C6 173°; C3-C5-C6-C7 172°; C5-C6-C7-C8 6°	1.34

**C=C[C@@H](N)C[C@H](C=C)c1ccco1**

conformer	shape	ΔE (kcal/mol)
1	C1-C2-C3-N4 -4°; C2-C3-N4-H18 59°; C2-C3-C5-C6 170°; C3-C5-C6-C7 -69°; C5-C6-C7-C8 114°	0.00
2	C1-C2-C3-N4 124°; C2-C3-N4-H18 -62°; C2-C3-C5-C6 64°; C3-C5-C6-C7 -178°; C5-C6-C7-C8 -2°	0.08
3	C1-C2-C3-N4 126°; C2-C3-N4-H18 -53°; C2-C3-C5-C6 -177°; C3-C5-C6-C7 -55°; C5-C6-C7-C8 123°	0.43
4	C1-C2-C3-N4 130°; C2-C3-N4-H18 -61°; C2-C3-C5-C6 69°; C3-C5-C6-C7 -174°; C5-C6-C7-C8 -4°	0.62
5	C1-C2-C3-N4 -13°; C2-C3-N4-H18 -62°; C2-C3-C5-C6 59°; C3-C5-C6-C7 177°; C5-C6-C7-C8 114°	0.83

**C=C[C@@H](N)C[C@@H](C=C)c1ccncc1**

conformer	shape	ΔE (kcal/mol)
1	C1-C2-C3-N4 119°; C2-C3-N4-H19 60°; C2-C3-C5-C6 177°; C3-C5-C6-C7 177°; C5-C6-C7-C8 2°	0.00
2	C1-C2-C3-N4 -3°; C2-C3-N4-H19 58°; C2-C3-C5-C6 172°; C3-C5-C6-C7 176°; C5-C6-C7-C8 -116°	0.32
3	C1-C2-C3-N4 125°; C2-C3-N4-H19 -54°; C2-C3-C5-C6 -175°; C3-C5-C6-C7 179°; C5-C6-C7-C8 128°	0.77
4	C1-C2-C3-N4 125°; C2-C3-N4-H19 -54°; C2-C3-C5-C6 -178°; C3-C5-C6-C7 -179°; C5-C6-C7-C8 1°	0.96
5	C1-C2-C3-N4 127°; C2-C3-N4-H19 -62°; C2-C3-C5-C6 70°; C3-C5-C6-C7 72°; C5-C6-C7-C8 9°	1.47

**C=C[C@@H](N)C[C@H](C=C)c1ccncc1**

conformer	shape	ΔE (kcal/mol)
1	C1-C2-C3-N4 121°; C2-C3-N4-H19 -61°; C2-C3-C5-C6 64°; C3-C5-C6-C7 -176°; C5-C6-C7-C8 -2°	0.00
2	C1-C2-C3-N4 -2°; C2-C3-N4-H19 57°; C2-C3-C5-C6 168°; C3-C5-C6-C7 -70°; C5-C6-C7-C8 113°	0.56
3	C1-C2-C3-N4 117°; C2-C3-N4-H19 -56°; C2-C3-C5-C6 173°; C3-C5-C6-C7 -69°; C5-C6-C7-C8 114°	0.58
4	C1-C2-C3-N4 -8°; C2-C3-N4-H19 -169°; C2-C3-C5-C6 180°; C3-C5-C6-C7 -55°; C5-C6-C7-C8 121°	1.25
5	C1-C2-C3-N4 -119°; C2-C3-N4-H19 -64°; C2-C3-C5-C6 172°; C3-C5-C6-C7 -68°; C5-C6-C7-C8 115°	1.46

**C=C[C@@H](N)C[C@H](O)C=C**

conformer	shape	ΔE (kcal/mol)
1	C1-C2-C3-N4 -3°; C2-C3-N4-H14 56°; C2-C3-C5-C6 168°; C3-C5-C6-O7 65°; C5-C6-O7-H19 -41°; hydrogen bond O7-H···N4 1.94 Å	0.00
2	C1-C2-C3-N4 116°; C2-C3-N4-H14 -60°; C2-C3-C5-C6 173°; C3-C5-C6-O7 66°; C5-C6-O7-H19 -44°; hydrogen bond O7-H···N4 1.95 Å	0.18
3	C1-C2-C3-N4 128°; C2-C3-N4-H14 -172°; C2-C3-C5-C6 -54°; C3-C5-C6-O7 -61°; C5-C6-O7-H19 35°; hydrogen bond O7-H···N4 1.93 Å	0.64
4	C1-C2-C3-N4 -6°; C2-C3-N4-H14 -57°; C2-C3-C5-C6 -60°; C3-C5-C6-O7 -64°; C5-C6-O7-H19 45°; hydrogen bond O7-H···N4 1.96 Å	1.83
5	C1-C2-C3-N4 127°; C2-C3-N4-H14 -56°; C2-C3-C5-C6 -55°; C3-C5-C6-O7 -61°; C5-C6-O7-H19 39°; hydrogen bond O7-H···N4 1.94 Å	2.09